# Bond dissociation enthalpies of CC(C)(C)CC(N)(O)S, computed (isolated molecules, 298.15 K, some bonds left out, ±2 kJ/mol)

bond: radicals formed, bond dissociation enthalpy (kJ/mol)
- C-S: CC(C)(C)C[C](N)O + [SH], 284
- C-C: [CH2]C(C)(C)C + N[C](O)S, 332
- C-N: CC(C)(C)C[C](O)S + [NH2], 338
- C-C: C[C](C)C + [CH2]C(N)(O)S, 344
- C-C: [CH3] + C[C](C)CC(N)(O)S, 347
- S-H: CC(C)(C)CC(N)(O)[S] + [H], 363
- C-O: CC(C)(C)C[C](N)S + [OH], 365
- C-H: CC(C)(C)[CH]C(N)(O)S + [H], 409
- N-H: CC(C)(C)CC([NH])(O)S + [H], 414
- C-H: [CH2]C(C)(C)CC(N)(O)S + [H], 421